Reaction thermochemistry (calculated, isolated molecules, 298.15 K, from a machine-learned potential, ±0.6 kcal/mol)

reaction: type | reaction enthalpy (kcal/mol) | ΔG (kcal/mol)
CCC([SiH3])CC=O + chlorine, ClCl ⇌ CC(Cl)C([SiH3])CC=O + hydrogen chloride, Cl: chlorination of a saturated carbon | -32.6 | -31.4